Computed conformers (gas phase, atoms numbered as in the SMILES, hydrogens last, ±0.4 kJ/mol)

CN/C(=C/c1ncn(/C=C/c2ncc(SC)cc2N)n1)OC:

conformer: shape, energy above the lowest (kJ/mol)
1: C1-N2-C3-C4 13°; C3-C4-C5-N6 -180°; C7-N8-C9-C10 -178°; C9-C10-C11-N12 13°; C13-C14-S15-C16 -1°, 0.00
2: C1-N2-C3-C4 12°; C3-C4-C5-N6 176°; C7-N8-C9-C10 -179°; C9-C10-C11-N12 9°; C13-C14-S15-C16 177°, 0.36
3: C1-N2-C3-C4 13°; C3-C4-C5-N6 -6°; C7-N8-C9-C10 -180°; C9-C10-C11-N12 11°; C13-C14-S15-C16 5°, 2.05
4: C1-N2-C3-C4 -10°; C3-C4-C5-N6 12°; C7-N8-C9-C10 -180°; C9-C10-C11-N12 11°; C13-C14-S15-C16 -180°, 2.10
5: C1-N2-C3-C4 13°; C3-C4-C5-N6 177°; C7-N8-C9-C10 0°; C9-C10-C11-N12 -12°; C13-C14-S15-C16 3°, 11.32

CN/C(=C/c1ncn(/C=C\c2ncc(SC)cc2N)n1)OC:

1: C1-N2-C3-C4 3°; C3-C4-C5-N6 179°; C7-N8-C9-C10 -176°; C9-C10-C11-N12 119°; C13-C14-S15-C16 -166°, 0.00
2: C1-N2-C3-C4 2°; C3-C4-C5-N6 176°; C7-N8-C9-C10 -170°; C9-C10-C11-N12 114°; C13-C14-S15-C16 112°, 5.69
3: C1-N2-C3-C4 6°; C3-C4-C5-N6 -178°; C7-N8-C9-C10 -175°; C9-C10-C11-N12 122°; C13-C14-S15-C16 99°; hydrogen bond N19-H···N20 2.21 Å, 5.80
4: C1-N2-C3-C4 13°; C3-C4-C5-N6 -2°; C7-N8-C9-C10 -34°; C9-C10-C11-N12 135°; C13-C14-S15-C16 0°, 6.58
5: C1-N2-C3-C4 139°; C3-C4-C5-N6 170°; C7-N8-C9-C10 -169°; C9-C10-C11-N12 -130°; C13-C14-S15-C16 0°, 8.75